Proton affinity by substituent (calculated, isolated molecules, 298.15 K, ±0.02 eV)

{"substituent": "nitro", "molecule": "C#CCC(=O)C[N+](=O)[O-]", "product": "C#CCC(=[OH+])C[N+](=O)[O-]", "proton_affinity_ev": 8.103}
{"substituent": "trifluoromethyl", "molecule": "C#CCC(=O)CC(F)(F)F", "product": "C#CCC(=[OH+])CC(F)(F)F", "proton_affinity_ev": 8.200}
{"substituent": "methylsulfonyl", "molecule": "C#CCC(=O)CS(C)(=O)=O", "product": "C#CCC(=[OH+])CS(C)(=O)=O", "proton_affinity_ev": 8.399}
{"substituent": "H", "molecule": "C#CCC(C)=O", "product": "C#CCC(C)=[OH+]", "proton_affinity_ev": 8.568}
{"substituent": "formyl", "molecule": "C#CCC(=O)CC=O", "product": "C#CCC(=[OH+])CC=O", "proton_affinity_ev": 8.629}
{"substituent": "vinyl", "molecule": "C#CCC(=O)CC=C", "product": "C#CCC(=[OH+])CC=C", "proton_affinity_ev": 8.658}
{"substituent": "carboxy", "molecule": "C#CCC(=O)CC(=O)O", "product": "C#CCC(=[OH+])CC(=O)O", "proton_affinity_ev": 8.745}
{"substituent": "cyclopropyl", "molecule": "C#CCC(=O)CC1CC1", "product": "C#CCC(=[OH+])CC1CC1", "proton_affinity_ev": 8.750}
{"substituent": "methylthio", "molecule": "C#CCC(=O)CSC", "product": "C#CCC(=[OH+])CSC", "proton_affinity_ev": 8.787}
{"substituent": "benzyl", "molecule": "C#CCC(=O)CCc1ccccc1", "product": "C#CCC(=[OH+])CCc1ccccc1", "proton_affinity_ev": 8.865}
{"substituent": "oxiranyl", "molecule": "C#CCC(=O)CC1CO1", "product": "C#CCC(=[OH+])CC1CO1", "proton_affinity_ev": 8.884}
{"substituent": "carboxymethyl", "molecule": "C#CCC(=O)CCC(=O)O", "product": "C#CCC(=[OH+])CCC(=O)O", "proton_affinity_ev": 8.971}